Bonds broken and formed, calculated (gas phase, 298.15 K, bond dissociation enthalpies in kJ/mol, machine-learned potential, ±2 kJ/mol)

CCc1ccc(Br)o1 + chlorine, ClCl → ClCc1ccc(Br)o1 + chloromethane, CCl: ΔH -76 kJ/mol
  broken: C-C in CCc1ccc(Br)o1 312, Cl-Cl in chlorine, ClCl 242
  formed: C-Cl in ClCc1ccc(Br)o1 280, C-Cl in chloromethane, CCl 350